**Reaction enthalpies from bond strengths, calculated (isolated molecules, 298.15 K, bond dissociation enthalpies in kJ/mol, from a machine-learned potential, ±2 kJ/mol)**

N#CC1CCSCN1 + ClCl -> N#CC1CC(Cl)SCN1 + Cl; broken C-H in N#CC1CCSCN1 391, Cl-Cl in ClCl 242; formed C-Cl in N#CC1CC(Cl)SCN1 324, H-Cl in Cl 431; ΔH 633 - 755 = -122 kJ/mol